## Computed bond strengths (gas phase, 298.15 K, ±0.5 kcal/mol)

### CC(C)(C)c1cc(S(C)(=O)=O)ccn1

bond	radicals formed	bond dissociation enthalpy (kcal/mol)
C-C	[CH3] + C[C](C)c1cc(S(C)(=O)=O)ccn1	75.6
C-C	C[C](C)C + CS(=O)(=O)c1c[c]ncc1	97.3
C-S	CC(C)(C)c1c[c]ccn1 + C[S](=O)=O	80.5
C-S	CC(C)(C)c1cc([S](=O)=O)ccn1 + [CH3]	71.9
C-H	[CH2]C(C)(C)c1cc(S(C)(=O)=O)ccn1 + [H]	102.5
C-H	CC(C)(C)c1[c]c(S(C)(=O)=O)ccn1 + [H]	113.2
C-H	[CH2]S(=O)(=O)c1ccnc(C(C)(C)C)c1 + [H]	104.5
C-H	CC(C)(C)c1cc(S(C)(=O)=O)[c]cn1 + [H]	115.2
C-H	CC(C)(C)c1cc(S(C)(=O)=O)c[c]n1 + [H]	107.1

### CSC1CCCC(C#N)C1

bond	radicals formed	bond dissociation enthalpy (kcal/mol)
C-S	[CH3] + N#CC1CCCC([S])C1	73.8
C-S	C[S] + N#CC1C[CH]CCC1	72.3
C-C	CSC1C[CH]CCC1 + [C]#N	120.0
C-H	[CH2]SC1CCCC(C#N)C1 + [H]	93.2
C-H	CS[C]1CCCC(C#N)C1 + [H]	92.3
C-H	CSC1[CH]CCC(C#N)C1 + [H]	99.6
C-H	CSC1C[CH]CC(C#N)C1 + [H]	99.2
C-H	CSC1CC[CH]C(C#N)C1 + [H]	100.5
C-H	CSC1CCC[C](C#N)C1 + [H]	90.5
C-H	CSC1[CH]C(C#N)CCC1 + [H]	99.0

### C=Cc1cc(S(C)=O)on1

bond	radicals formed	bond dissociation enthalpy (kcal/mol)
C-C	[CH]=C + CS(=O)c1c[c]no1	122.0
C-S	C=Cc1c[c]on1 + C[S]=O	67.7
C-S	C=Cc1cc([S]=O)on1 + [CH3]	52.5
C-H	[CH]=Cc1cc(S(C)=O)on1 + [H]	111.9
C-H	C=[C]c1cc(S(C)=O)on1 + [H]	108.6
C-H	C=Cc1[c]c(S(C)=O)on1 + [H]	122.8
C-H	[CH2]S(=O)c1cc(C=C)no1 + [H]	103.1

### COc1ccc2cccc(CN)c2c1

bond	radicals formed	bond dissociation enthalpy (kcal/mol)
C-O	[CH3] + NCc1cccc2ccc([O])cc12	63.5
C-O	C[O] + NCc1cccc2cc[c]cc12	102.9
C-C	COc1ccc2ccc[c]c2c1 + [CH2]N	95.4
C-N	[CH2]c1cccc2ccc(OC)cc12 + [NH2]	72.3
C-H	[CH2]Oc1ccc2cccc(CN)c2c1 + [H]	97.7
C-H	COc1[c]cc2cccc(CN)c2c1 + [H]	114.1
C-H	COc1c[c]c2cccc(CN)c2c1 + [H]	113.0
C-H	COc1ccc2[c]ccc(CN)c2c1 + [H]	113.0
C-H	COc1ccc2c[c]cc(CN)c2c1 + [H]	112.9
C-H	COc1ccc2cc[c]c(CN)c2c1 + [H]	112.4
C-H	COc1ccc2cccc([CH]N)c2c1 + [H]	80.2
N-H	COc1ccc2cccc(C[NH])c2c1 + [H]	99.7
C-H	COc1[c]c2c(CN)cccc2cc1 + [H]	111.9

### CS(=O)(=O)CNS(=O)(=O)c1cccc(C=O)c1

bond	radicals formed	bond dissociation enthalpy (kcal/mol)
C-S	[CH3] + O=Cc1cccc(S(=O)(=O)NC[S](=O)=O)c1	70.6
C-S	C[S](=O)=O + [CH2]NS(=O)(=O)c1cccc(C=O)c1	65.9
C-N	[CH2]S(C)(=O)=O + [NH]S(=O)(=O)c1cccc(C=O)c1	93.9
N-S	CS(=O)(=O)C[NH] + O=Cc1cccc([S](=O)=O)c1	74.0
C-S	CS(=O)(=O)CN[S](=O)=O + O=Cc1c[c]ccc1	85.4
C-C	CS(=O)(=O)CNS(=O)(=O)c1c[c]ccc1 + [CH]=O	98.3
C-H	[CH2]S(=O)(=O)CNS(=O)(=O)c1cccc(C=O)c1 + [H]	104.7
C-H	CS(=O)(=O)[CH]NS(=O)(=O)c1cccc(C=O)c1 + [H]	93.7
N-H	CS(=O)(=O)C[N]S(=O)(=O)c1cccc(C=O)c1 + [H]	104.5
C-H	CS(=O)(=O)CNS(=O)(=O)c1[c]ccc(C=O)c1 + [H]	114.3
C-H	CS(=O)(=O)CNS(=O)(=O)c1c[c]cc(C=O)c1 + [H]	113.4
C-H	CS(=O)(=O)CNS(=O)(=O)c1cc[c]c(C=O)c1 + [H]	113.9
C-H	CS(=O)(=O)CNS(=O)(=O)c1cccc([C]=O)c1 + [H]	91.4
C-H	CS(=O)(=O)CNS(=O)(=O)c1[c]c(C=O)ccc1 + [H]	115.1

### O=C(O)Nc1ccncc1

bond	radicals formed	bond dissociation enthalpy (kcal/mol)
C-O	O=[C]Nc1ccncc1 + [OH]	109.6
C-N	O=[C]O + [NH]c1ccncc1	92.2
C-N	[NH]C(=O)O + [c]1ccncc1	111.9
O-H	[O]C(=O)Nc1ccncc1 + [H]	111.3
N-H	O=C(O)[N]c1ccncc1 + [H]	101.8
C-H	O=C(O)Nc1[c]cncc1 + [H]	113.7
C-H	O=C(O)Nc1c[c]ncc1 + [H]	107.6

### CCN(C)[N+](=O)[O-]

bond	radicals formed	bond dissociation enthalpy (kcal/mol)
C-C	[CH3] + [CH2]N(C)[N+](=O)[O-]	83.1
C-N	[CH2]C + C[N][N+](=O)[O-]	85.2
C-N	CC[N][N+](=O)[O-] + [CH3]	84.1
C-H	[CH2]CN(C)[N+](=O)[O-] + [H]	102.7
C-H	C[CH]N(C)[N+](=O)[O-] + [H]	93.2
C-H	[CH2]N(CC)[N+](=O)[O-] + [H]	93.0
N-N	CC[N]C + O=[N+][O-]	47.5